# Computed bond lengths and angles (gas phase, atoms numbered as in the SMILES, hydrogens last)

## CC(=O)CCC[C@H](Cl)c1ccc(Cl)cc1

bond	length (Å)
C1-C2	1.506
C2=O3	1.215
C2-C4	1.511
C4-C5	1.537
C5-C6	1.525
C6-C7	1.523
C7-Cl8	1.803
C7-C9	1.502
C9:C10	1.393
C10:C11	1.391
C11:C12	1.387
C12-Cl13	1.732
C12:C14	1.389
C14:C15	1.388
C15:C9	1.393

angle	value (degrees)
C1-C2-O3	121.6
C1-C2-C4	117.1
O3-C2-C4	121.3
C2-C4-C5	111.1
C4-C5-C6	113.9
C5-C6-C7	114.9
C6-C7-Cl8	109.6
C6-C7-C9	111.6
Cl8-C7-C9	111.4
C7-C9-C10	118.4
C7-C9-C15	122.2
C10-C9-C15	119.2
C9-C10-C11	120.8
C10-C11-C12	119.0

## NS(=O)(=O)[C@]1(O)CC[C@H](NC(=O)Nc2nnsn2)C1

bond	length (Å)
N1-S2	1.639
S2=O3	1.434
S2=O4	1.427
S2-C5	1.799
C5-O6	1.410
C5-C7	1.529
C7-C8	1.533
C8-C9	1.552
C9-N10	1.453
N10-C11	1.346
C11=O12	1.216
C11-N13	1.406
N13-C14	1.361
C14:N15	1.381
N15:N16	1.288
N16:S17	1.651
S17:N18	1.626
C9-C19	1.541
C19-C5	1.514
N18:C14	1.318

angle	value (degrees)
N1-S2-O3	108.8
N1-S2-O4	107.0
N1-S2-C5	103.4
O3-S2-O4	121.7
O3-S2-C5	105.0
O4-S2-C5	109.6
S2-C5-O6	107.4
S2-C5-C7	110.7
S2-C5-C19	114.5
O6-C5-C7	112.7
O6-C5-C19	108.2
C7-C5-C19	103.5
C5-C7-C8	102.7
C7-C8-C9	105.7

## CC(=O)OCOc1cccc(N(C)C)c1

bond	length (Å)
C1-C2	1.497
C2=O3	1.200
C2-O4	1.360
O4-C5	1.423
C5-O6	1.389
O6-C7	1.375
C7:C8	1.389
C8:C9	1.393
C9:C10	1.384
C10:C11	1.408
C11-N12	1.388
N12-C13	1.448
N12-C14	1.448
C11:C15	1.400
C15:C7	1.390

angle	value (degrees)
C1-C2-O3	126.0
C1-C2-O4	110.4
O3-C2-O4	123.6
C2-O4-C5	115.5
O4-C5-O6	111.8
C5-O6-C7	117.6
O6-C7-C8	124.0
O6-C7-C15	114.4
C8-C7-C15	121.6
C7-C8-C9	117.5
C8-C9-C10	122.1
C9-C10-C11	120.2
C10-C11-N12	121.2
C10-C11-C15	117.9

## CP(C)N(C(=O)O)C(F)F

bond	length (Å)
C1-P2	1.825
P2-C3	1.825
P2-N4	1.764
N4-C5	1.379
C5=O6	1.207
C5-O7	1.347
N4-C8	1.426
C8-F9	1.354
C8-F10	1.354

angle	value (degrees)
C1-P2-C3	101.1
C1-P2-N4	102.1
C3-P2-N4	102.3
P2-N4-C5	130.3
P2-N4-C8	115.1
C5-N4-C8	114.6
N4-C5-O6	125.6
N4-C5-O7	112.1
O6-C5-O7	122.3
N4-C8-F9	110.3
N4-C8-F10	110.3
F9-C8-F10	106.2

## COC[C@H]1CCC=C[C@@H]1C

bond	length (Å)
C1-O2	1.406
O2-C3	1.412
C3-C4	1.517
C4-C5	1.527
C5-C6	1.523
C6-C7	1.500
C7=C8	1.334
C8-C9	1.505
C9-C10	1.527
C9-C4	1.532

angle	value (degrees)
C1-O2-C3	111.6
O2-C3-C4	109.3
C3-C4-C5	111.2
C3-C4-C9	112.6
C5-C4-C9	110.3
C4-C5-C6	110.9
C5-C6-C7	111.1
C6-C7-C8	122.9
C7-C8-C9	124.6
C8-C9-C10	109.9
C8-C9-C4	110.7
C10-C9-C4	112.4